Effects of one substituent, calculated (gas phase, 298.15 K, ±2 kJ/mol):

Bond dissociation enthalpy

substituent: molecule, product, bond dissociation enthalpy (kJ/mol)
- hydroxy: COC(O)(C#N)CO, COC(O)(C#N)[CH]O + [H], 412
- ethyl: CCCC(O)(C#N)OC, CC[CH]C(O)(C#N)OC + [H], 421
- acetoxy: COC(O)(C#N)COC(C)=O, COC(O)(C#N)[CH]OC(C)=O + [H], 426
- trifluoromethoxy: COC(O)(C#N)COC(F)(F)F, COC(O)(C#N)[CH]OC(F)(F)F + [H], 426
- methoxymethyl: COCCC(O)(C#N)OC, COC[CH]C(O)(C#N)OC + [H], 433
- H: COC(C)(O)C#N, [CH2]C(O)(C#N)OC + [H], 436

- methoxy: COC(N)C(=O)NCS, COC([NH])C(=O)NCS + [H], 421
- methyl: CC(N)C(=O)NCS, CC([NH])C(=O)NCS + [H], 422
- vinyl: C=CC(N)C(=O)NCS, C=CC([NH])C(=O)NCS + [H], 424
- ethynyl: C#CC(N)C(=O)NCS, C#CC([NH])C(=O)NCS + [H], 425
- cyclopropyl: NC(C(=O)NCS)C1CC1, [NH]C(C(=O)NCS)C1CC1 + [H], 426
- formyl: NC(C=O)C(=O)NCS, [NH]C(C=O)C(=O)NCS + [H], 428
- mercapto: NC(S)C(=O)NCS, [NH]C(S)C(=O)NCS + [H], 428
- cyano: N#CC(N)C(=O)NCS, N#CC([NH])C(=O)NCS + [H], 430
- acetamido: CC(=O)NC(N)C(=O)NCS, CC(=O)NC([NH])C(=O)NCS + [H], 432
- bromo: NC(Br)C(=O)NCS, [NH]C(Br)C(=O)NCS + [H], 434
- nitro: NC(C(=O)NCS)[N+](=O)[O-], [NH]C(C(=O)NCS)[N+](=O)[O-] + [H], 435
- methylsulfonyl: CS(=O)(=O)C(N)C(=O)NCS, CS(=O)(=O)C([NH])C(=O)NCS + [H], 438

Proton affinity

substituent: molecule, product, proton affinity (kJ/mol)
- trifluoromethyl: CCC(O)(CC(F)(F)F)OC, CCC(O)(CC(F)(F)F)[OH+]C, 820
- nitro: CCC(O)(C[N+](=O)[O-])OC, CCC(O)(C[N+](=O)[O-])[OH+]C, 824
- H: CCC(C)(O)OC, CCC(C)(O)[OH+]C, 837
- 4-chlorophenyl: CCC(O)(Cc1ccc(Cl)cc1)OC, CCC(O)(Cc1ccc(Cl)cc1)[OH+]C, 852
- cyclopropyl: CCC(O)(CC1CC1)OC, CCC(O)(CC1CC1)[OH+]C, 859
- carboxy: CCC(O)(CC(=O)O)OC, CCC(O)(CC(=O)O)[OH+]C, 865
- 2-thienyl: CCC(O)(Cc1cccs1)OC, CCC(O)(Cc1cccs1)[OH+]C, 865
- dimethylphosphino: CCC(O)(CP(C)C)OC, CCC(O)(CP(C)C)[OH+]C, 873
- 4-aminophenyl: CCC(O)(Cc1ccc(N)cc1)OC, CCC(O)(Cc1ccc(N)cc1)[OH+]C, 880